Enthalpies of homolysis (computed, gas phase, 298.15 K, from a machine-learned potential, ±2 kJ/mol)

C=CC(SC=CC=O)S(C)=O

bond: radicals formed, enthalpy of homolysis (kJ/mol)
- C-C: [CH]=C + CS(=O)[CH]SC=CC=O, 390.7
- C-S: C=C[CH]S(C)=O + O=CC=C[S], 232.4
- C-S: C=CC([S])S(C)=O + [CH]=CC=O, 368.4
- C-C: [CH]=CSC(C=C)S(C)=O + [CH]=O, 412.9
- C-S: C=C[CH]SC=CC=O + C[S]=O, 148.3
- C-S: C=CC(SC=CC=O)[S]=O + [CH3], 234.4
- C-H: [CH]=CC(SC=CC=O)S(C)=O + [H], 467.7
- C-H: C=[C]C(SC=CC=O)S(C)=O + [H], 452.4
- C-H: C=C[C](SC=CC=O)S(C)=O + [H], 344.7
- C-H: C=CC(S[C]=CC=O)S(C)=O + [H], 445.7
- C-H: C=CC(SC=[C]C=O)S(C)=O + [H], 474.5
- C-H: C=CC(SC=C[C]=O)S(C)=O + [H], 379.4
- C-H: [CH2]S(=O)C(C=C)SC=CC=O + [H], 425.2

C#CN1CC(C(=O)OC)CC1=O

- C-N: [C]#C + COC(=O)C1C[N]C(=O)C1, 513.8
- C-C: C#CN1C[CH]CC1=O + CO[C]=O, 378.0
- C-O: C#CN1CC([C]=O)CC1=O + C[O], 424.7
- C-O: C#CN1CC(C([O])=O)CC1=O + [CH3], 374.0
- C-H: [C]#CN1CC(C(=O)OC)CC1=O + [H], 516.0
- C-H: C#CN1[CH]C(C(=O)OC)CC1=O + [H], 394.6
- C-H: C#CN1C[C](C(=O)OC)CC1=O + [H], 378.6
- C-H: C#CN1CC(C(=O)O[CH2])CC1=O + [H], 417.7
- C-H: C#CN1CC(C(=O)OC)[CH]C1=O + [H], 398.0

O=C(Oc1nnn(CO)n1)n1ncnn1

- C-O: O=[C]n1ncnn1 + [O]c1nnn(CO)n1, 321.0
- C-O: [O]C(=O)n1ncnn1 + OCn1n[c]nn1, 447.9
- C-N: O=C(OC1=N[N]N=N1)n1ncnn1 + [CH2]O, 413.8
- C-O: [CH2]n1nnc(OC(=O)n2ncnn2)n1 + [OH], 381.0
- C-N: O=[C]Oc1nnn(CO)n1 + C1=N[N]N=N1, 405.2
- C-H: O=C(Oc1nnn([CH]O)n1)n1ncnn1 + [H], 384.5
- O-H: [O]Cn1nnc(OC(=O)n2ncnn2)n1 + [H], 450.7
- C-H: O=C(Oc1nnn(CO)n1)n1n[c]nn1 + [H], 511.3

C=CCC(Br)CO

- C-C: [CH]=C + [CH2]C(Br)CO, 410.5
- C-C: [CH2]C=C + OC[CH]Br, 318.9
- C-Br: C=CC[CH]CO + [Br], 304.1
- C-C: C=CC[CH]Br + [CH2]O, 367.0
- C-O: [CH2]C(Br)CC=C + [OH], 390.9
- C-H: [CH]=CCC(Br)CO + [H], 467.1
- C-H: C=[C]CC(Br)CO + [H], 452.2
- C-H: C=C[CH]C(Br)CO + [H], 354.6
- C-H: C=CC[C](Br)CO + [H], 413.0
- C-H: C=CCC(Br)[CH]O + [H], 388.9
- O-H: C=CCC(Br)C[O] + [H], 444.3

O=C1CC(=O)N(C(F)F)C(=O)N1

- C-N: O=C1CC(=O)NC(=O)[N]1 + F[CH]F, 440.9
- C-F: O=C1CC(=O)N([CH]F)C(=O)N1 + [F], 497.8
- C-H: O=C1[CH]C(=O)N(C(F)F)C(=O)N1 + [H], 383.0
- C-H: O=C1CC(=O)N([C](F)F)C(=O)N1 + [H], 438.3
- N-H: O=C1CC(=O)N(C(F)F)C(=O)[N]1 + [H], 503.2

C=C(C)CC[SiH3]

- C-C: C=[C]CC[SiH3] + [CH3], 414.8
- C-C: C=[C]C + [CH2]C[SiH3], 401.4
- C-C: [CH2]C(=C)C + [CH2][SiH3], 306.7
- C-Si: [CH2]CC(=C)C + [SiH3], 358.8
- C-H: [CH]=C(C)CC[SiH3] + [H], 468.1
- C-H: [CH2]C(=C)CC[SiH3] + [H], 371.5
- C-H: C=C(C)[CH]C[SiH3] + [H], 354.6
- C-H: C=C(C)C[CH][SiH3] + [H], 407.6
- Si-H: C=C(C)CC[SiH2] + [H], 387.4

O=c1cc(Br)[nH]c(=O)[nH]1

- C-Br: O=c1c[c][nH]c(=O)[nH]1 + [Br], 336.4
- C-H: O=c1[c]c(Br)[nH]c(=O)[nH]1 + [H], 503.6
- N-H: O=C1C=C(Br)[N]C(=O)N1 + [H], 416.0
- N-H: O=C1C=C(Br)NC(=O)[N]1 + [H], 512.2

O=CCCCOc1ccccc1

- C-C: [CH]=O + [CH2]CCOc1ccccc1, 353.8
- C-C: [CH2]C=O + [CH2]COc1ccccc1, 353.9
- C-C: [CH2]CC=O + [CH2]Oc1ccccc1, 371.2
- C-O: [CH2]CCC=O + [O]c1ccccc1, 285.4
- C-O: [O]CCCC=O + [c]1ccccc1, 425.2
- C-H: O=[C]CCCOc1ccccc1 + [H], 374.8
- C-H: O=C[CH]CCOc1ccccc1 + [H], 382.2
- C-H: O=CC[CH]COc1ccccc1 + [H], 421.9
- C-H: O=CCC[CH]Oc1ccccc1 + [H], 404.4
- C-H: O=CCCCOc1[c]cccc1 + [H], 473.1
- C-H: O=CCCCOc1c[c]ccc1 + [H], 470.8
- C-H: O=CCCCOc1cc[c]cc1 + [H], 475.6